## Proton affinities, computed (gas phase, 298.15 K, ±2 kJ/mol)

### OB(O)C(Br)CCc1ccncc1

ion formed	atom	proton affinity (kJ/mol)
OB(O)C(Br)CCc1cc[nH+]cc1	N	951
OB([OH2+])C(Br)CCc1ccncc1	O	764

### OB(O)CCCBr

ion formed	atom	proton affinity (kJ/mol)
OB([OH2+])CCCBr	O	799